Reaction enthalpies from bond strengths (calculated, gas phase, 298.15 K, bond dissociation enthalpies in kJ/mol, machine-learned potential, ±2 kJ/mol):

CC(=O)C=C(O)CCN + Cl (hydrogen chloride) -> CC(=O)C=C(O)CCl + CN (methylamine): ΔH 47.0 kJ/mol
  broken: C-C in CC(=O)C=C(O)CCN 299.3, Cl-H in Cl (hydrogen chloride) 431.1
  formed: C-Cl in CC(=O)C=C(O)CCl 295.6, C-H in CN (methylamine) 387.8

CC(=O)C=C(O)Cc1ccccc1 + CCl (chloromethane) -> C (methane) + O=C(C=C(O)Cc1ccccc1)CCl: ΔH -3.7 kJ/mol
  broken: H-C in CC(=O)C=C(O)Cc1ccccc1 401.5, C-Cl in CCl (chloromethane) 349.7
  formed: H-C in C (methane) 438.0, C-Cl in O=C(C=C(O)Cc1ccccc1)CCl 316.9

CC(=O)CC=C(C)O + ClCl (chlorine) -> CC(O)=CCC(=O)Cl + CCl (chloromethane): ΔH -97.1 kJ/mol
  broken: C-C in CC(=O)CC=C(C)O 362.9, Cl-Cl in ClCl (chlorine) 242.0
  formed: C-Cl in CC(O)=CCC(=O)Cl 352.3, C-Cl in CCl (chloromethane) 349.7

CC(=O)CC=C(O)CCN + CCl (chloromethane) -> CC(C)=O (acetone) + NCCC(O)=CCCl: ΔH -6.0 kJ/mol
  broken: C-C in CC(=O)CC=C(O)CCN 286.8, C-Cl in CCl (chloromethane) 349.7
  formed: C-C in CC(C)=O (acetone) 352.2, C-Cl in NCCC(O)=CCCl 290.3

CC(=O)CCC(O)=CC(F)(F)F + N (ammonia) -> CC(N)=O (acetamide) + CCC(O)=CC(F)(F)F: ΔH -28.3 kJ/mol
  broken: C-C in CC(=O)CCC(O)=CC(F)(F)F 360.3, N-H in N (ammonia) 448.6
  formed: C-N in CC(N)=O (acetamide) 410.2, C-H in CCC(O)=CC(F)(F)F 427.0